## Computed bond lengths and angles (gas phase, atoms numbered as in the SMILES, hydrogens last)

### C=Cc1ccc(C#N)n1C(N)=O

bond: length (Å)
- C1=C2: 1.336
- C2-C3: 1.458
- C3:C4: 1.378
- C4:C5: 1.408
- C5:C6: 1.374
- C6-C7: 1.413
- C7#N8: 1.161
- C6:N9: 1.395
- N9-C10: 1.430
- C10-N11: 1.350
- C10=O12: 1.207
- N9:C3: 1.388
- C1-H13: 1.081
- C1-H14: 1.079
- C2-H15: 1.078
- C4-H16: 1.075
- C5-H17: 1.076
- N11-H18: 1.003
- N11-H19: 1.003

angle: value (degrees)
- C1-C2-C3: 122.0
- C2-C3-C4: 127.7
- C2-C3-N9: 124.4
- C4-C3-N9: 107.8
- C3-C4-C5: 108.4
- C4-C5-C6: 107.3
- C5-C6-C7: 126.9
- C5-C6-N9: 108.5
- C7-C6-N9: 124.6
- C6-C7-N8: 178.5
- C6-N9-C10: 128.5
- C6-N9-C3: 108.0
- C10-N9-C3: 123.4
- N9-C10-N11: 115.5

### COCC[C@@H](CSC)c1ccccc1

bond: length (Å)
- C1-O2: 1.408
- O2-C3: 1.414
- C3-C4: 1.512
- C4-C5: 1.529
- C5-C6: 1.532
- C6-S7: 1.806
- S7-C8: 1.801
- C5-C9: 1.511
- C9:C10: 1.394
- C10:C11: 1.392
- C11:C12: 1.390
- C12:C13: 1.392
- C13:C14: 1.390
- C14:C9: 1.397
- C1-H15: 1.095
- C1-H16: 1.095
- C1-H17: 1.086
- C3-H18: 1.097
- C3-H19: 1.096
- C4-H20: 1.091
- C4-H21: 1.094
- C5-H22: 1.091
- C6-H23: 1.091
- C6-H24: 1.091
- C8-H25: 1.087
- C8-H26: 1.089
- C8-H27: 1.088
- C10-H28: 1.083
- C11-H29: 1.081
- C12-H30: 1.081
- C13-H31: 1.081
- C14-H32: 1.083

angle: value (degrees)
- C1-O2-C3: 111.4
- O2-C3-C4: 108.5
- C3-C4-C5: 112.4
- C4-C5-C6: 112.2
- C4-C5-C9: 111.6
- C6-C5-C9: 110.1
- C5-C6-S7: 115.6
- C6-S7-C8: 99.9
- C5-C9-C10: 120.4
- C5-C9-C14: 121.2
- C10-C9-C14: 118.4
- C9-C10-C11: 121.0
- C10-C11-C12: 120.1
- C11-C12-C13: 119.5

### CC(=O)CC[C@@](N)(C#N)OC(F)(F)F

bond: length (Å)
- C1-C2: 1.502
- C2=O3: 1.212
- C2-C4: 1.517
- C4-C5: 1.521
- C5-C6: 1.529
- C6-N7: 1.414
- C6-C8: 1.482
- C8#N9: 1.155
- C6-O10: 1.473
- O10-C11: 1.342
- C11-F12: 1.339
- C11-F13: 1.336
- C11-F14: 1.321
- C1-H15: 1.091
- C1-H16: 1.090
- C1-H17: 1.085
- C4-H18: 1.093
- C4-H19: 1.092
- C5-H20: 1.087
- C5-H21: 1.089
- N7-H22: 1.010
- N7-H23: 1.009

angle: value (degrees)
- C1-C2-O3: 122.2
- C1-C2-C4: 115.9
- O3-C2-C4: 121.9
- C2-C4-C5: 113.5
- C4-C5-C6: 112.1
- C5-C6-N7: 111.5
- C5-C6-C8: 109.5
- C5-C6-O10: 111.7
- N7-C6-C8: 108.2
- N7-C6-O10: 114.4
- C8-C6-O10: 100.9
- C6-C8-N9: 176.8
- C6-O10-C11: 120.1
- O10-C11-F12: 113.2